## Effects of one substituent, computed (gas phase, 298.15 K, ±0.02 eV)

### Bond dissociation enthalpy

substituent: molecule | product | bond dissociation enthalpy (eV)
2-thienyl: OCCC1=CC1c1cccs1 | OCCC1=C[C]1c1cccs1 + [H] | 3.963
2-furyl: OCCC1=CC1c1ccco1 | OCCC1=C[C]1c1ccco1 + [H] | 3.996
H: OCCC1=CC1 | OCCC1=C[CH]1 + [H] | 4.283
propargyl: C#CCC1C=C1CCO | C#CC[C]1C=C1CCO + [H] | 4.294
cyanomethyl: N#CCC1C=C1CCO | N#CC[C]1C=C1CCO + [H] | 4.310
trifluoromethyl: OCCC1=CC1C(F)(F)F | OCCC1=C[C]1C(F)(F)F + [H] | 4.390
nitro: O=[N+]([O-])C1C=C1CCO | O=[N+]([O-])[C]1C=C1CCO + [H] | 4.489

bromo: OC(S)CBr | O[C](S)CBr + [H] | 3.838
methoxycarbonyl: COC(=O)CC(O)S | COC(=O)C[C](O)S + [H] | 3.984
H: CC(O)S | C[C](O)S + [H] | 3.993
vinyl: C=CCC(O)S | C=CC[C](O)S + [H] | 4.000
amino: NCC(O)S | NC[C](O)S + [H] | 4.002
methoxy: COCC(O)S | COC[C](O)S + [H] | 4.005
cyano: N#CCC(O)S | N#CC[C](O)S + [H] | 4.022
fluoro: OC(S)CF | O[C](S)CF + [H] | 4.027
ethynyl: C#CCC(O)S | C#CC[C](O)S + [H] | 4.027
hydroxy: OCC(O)S | OC[C](O)S + [H] | 4.075

### Proton affinity

substituent: molecule | product | proton affinity (eV)
nitro: COC(=O)C(O)[N+](=O)[O-] | COC(=O)C([OH2+])[N+](=O)[O-] | 7.620
hydroxy: COC(=O)C(O)O | COC(=O)C(O)[OH2+] | 8.033
methylsulfonyl: COC(=O)C(O)S(C)(=O)=O | COC(=O)C([OH2+])S(C)(=O)=O | 8.080
methoxy: COC(=O)C(O)OC | COC(=O)C([OH2+])OC | 8.254
formyl: COC(=O)C(O)C=O | COC(=O)C([OH2+])C=O | 8.271
carboxy: COC(=O)C(O)C(=O)O | COC(=O)C([OH2+])C(=O)O | 8.292
methylthio: COC(=O)C(O)SC | COC(=O)C([OH2+])SC | 8.327
vinyl: C=CC(O)C(=O)OC | C=CC([OH2+])C(=O)OC | 8.391
hydroxymethyl: COC(=O)C(O)CO | COC(=O)C([OH2+])CO | 8.461
cyclopropyl: COC(=O)C(O)C1CC1 | COC(=O)C([OH2+])C1CC1 | 8.515
acetyl: COC(=O)C(O)C(C)=O | COC(=O)C([OH2+])C(C)=O | 8.528
methoxycarbonyl: COC(=O)C(O)C(=O)OC | COC(=O)C([OH2+])C(=O)OC | 8.536
phenyl: COC(=O)C(O)c1ccccc1 | COC(=O)C([OH2+])c1ccccc1 | 8.565
benzyl: COC(=O)C(O)Cc1ccccc1 | COC(=O)C([OH2+])Cc1ccccc1 | 8.618